# Reaction thermochemistry, calculated (isolated molecules, 298.15 K, machine-learned potential, ±0.6 kcal/mol)

reaction: heat of reaction (kcal/mol)
NCC1COC(C=O)C1 + C -> C=O + CC1CC(CN)CO1: 7.9
NCC1COC(C=O)C1 + C -> CC1COC(C=O)C1 + CN: 4.5
NCC1COC(C=O)C1 + C#N -> N#CC(O)C1CC(CN)CO1: -17.2
NCC1COC(C=O)C1 + ClCl -> NCC1(Cl)COC(C=O)C1 + Cl: -32.5
NCC1COC(CN)C1 + C -> CC1CC(CN)CO1 + CN: 4.7
NCC1COC(CN)C1 + C -> CC1COC(CN)C1 + CN: 4.2
NCC1COC(CN)C1 + ClCl -> NCC1CC(CN)C(Cl)O1 + Cl: -36.2
NCC1COC(CN)C1 + ClCl -> NCC1CC(C(N)Cl)CO1 + Cl: -36.3
NCC1COC(N)C1 + ClCl -> NC1CC(C(N)Cl)CO1 + Cl: -35.2
NCC1COC(N)C1 + ClCl -> NCC1COC(N)C1Cl + Cl: -29.6
NCC1COC(N)C1 + C -> CC1COC(N)C1 + CN: 5.4